A distorted molecule, calculated positions (Å) and forces (eV/Å, ±0.009). Atoms in the order of the SMILES, hydrogens last

**O=C(O)[C@H]1CNC1=O**

Energy above the relaxed shape: 2.488 eV

atom x y z Fx Fy Fz
O1 -1.925 0.008 -0.876 -0.178 -0.868 2.086
C2 -1.098 0.819 -0.467 -0.769 -5.891 -2.236
O3 -1.088 1.895 -1.088 8.011 4.868 3.393
C4 0.204 0.430 0.240 -5.756 6.674 2.627
C5 0.040 -0.792 1.099 4.200 2.151 -1.881
N6 1.120 -1.265 0.277 2.548 -3.970 -0.942
C7 1.183 -0.176 -0.581 1.343 -3.114 2.145
O8 1.916 0.109 -1.437 1.716 0.997 -2.971
H9 -1.780 2.096 -1.548 -6.536 1.090 -4.214
H10 0.421 1.468 0.725 0.578 -2.076 -0.423
H11 0.332 -0.681 2.055 0.847 0.568 3.377
H12 -0.781 -1.306 1.024 -4.756 -2.565 -0.678
H13 1.665 -2.193 0.317 -1.249 2.132 -0.287